Reaction enthalpies from bond strengths, computed (isolated molecules, 298.15 K, bond dissociation enthalpies in kcal/mol, ±0.5 kcal/mol)

CCC(O)CC(=O)OC + hydrogen fluoride, F → COC(=O)CC(O)CF + methane, C
Broken: C-C in CCC(O)CC(=O)OC 90.1, F-H in hydrogen fluoride, F 136.3
Formed: C-F in COC(=O)CC(O)CF 113.3, C-H in methane, C 104.7
ΔH = 226.4 - 218.0 = 8.4 kcal/mol

CCC(O)CC(N)=O + water, O → methanol, CO + CC(O)CC(N)=O
Broken: C-C in CCC(O)CC(N)=O 90.8, O-H in water, O 118.6
Formed: C-O in methanol, CO 91.8, C-H in CC(O)CC(N)=O 102.8
ΔH = 209.4 - 194.6 = 14.8 kcal/mol

CCC(O)CC1CC1 + bromine, BrBr → hydrogen bromide, Br + OC(CCBr)CC1CC1
Broken: H-C in CCC(O)CC1CC1 101.5, Br-Br in bromine, BrBr 46.0
Formed: H-Br in hydrogen bromide, Br 87.2, C-Br in OC(CCBr)CC1CC1 72.1
ΔH = 147.5 - 159.3 = -11.8 kcal/mol